## Bonds broken and formed, computed (isolated molecules, 298.15 K, bond dissociation enthalpies in kJ/mol, from a machine-learned potential, ±2 kJ/mol)

NCc1cc(C(N)=O)on1 + hydrogen chloride, Cl -> NCCl + NC(=O)c1ccno1; broken C-C in NCc1cc(C(N)=O)on1 426.9, Cl-H in hydrogen chloride, Cl 431.1; formed C-Cl in NCCl 342.8, C-H in NC(=O)c1ccno1 491.7; ΔH 858.0 - 834.5 = 23.5 kJ/mol

NCc1cc(CC(=O)O)on1 + chlorine, ClCl -> NC(Cl)c1cc(CC(=O)O)on1 + hydrogen chloride, Cl; broken C-H in NCc1cc(CC(=O)O)on1 351.4, Cl-Cl in chlorine, ClCl 242.0; formed C-Cl in NC(Cl)c1cc(CC(=O)O)on1 299.4, H-Cl in hydrogen chloride, Cl 431.1; ΔH 593.4 - 730.5 = -137.1 kJ/mol

NCc1cc(CO)on1 + water, O -> OCO + NCc1ccon1; broken C-C in NCc1cc(CO)on1 444.1, O-H in water, O 496.4; formed C-O in OCO 412.8, C-H in NCc1ccon1 495.0; ΔH 940.5 - 907.8 = 32.7 kJ/mol